Calculated bond dissociation enthalpy by substituent (isolated molecules, 298.15 K, ±0.6 kcal/mol):

| substituent | molecule | product | bond dissociation enthalpy (kcal/mol) |
| --- | --- | --- | --- |
| carboxymethyl | COC(=O)C(O)(C#N)CCC(=O)O | COC(=O)[C](O)C#N + [CH2]CC(=O)O | 72.2 |
| ethyl | CCCC(O)(C#N)C(=O)OC | [CH2]CC + COC(=O)[C](O)C#N | 71.9 |
| 4-fluorophenyl | COC(=O)C(O)(C#N)Cc1ccc(F)cc1 | COC(=O)[C](O)C#N + [CH2]c1ccc(F)cc1 | 60.4 |
| H | COC(=O)C(C)(O)C#N | COC(=O)[C](O)C#N + [CH3] | 71.8 |
| chloro | COC(=O)C(O)(C#N)CCl | COC(=O)[C](O)C#N + [CH2]Cl | 67.8 |

| substituent | molecule | product | bond dissociation enthalpy (kcal/mol) |
| --- | --- | --- | --- |
| H | N#Cc1ccc(CCCBr)cc1 | [CH2]CCc1ccc(C#N)cc1 + [Br] | 72.1 |
| carbamoyl | N#Cc1ccc(CCC(Br)C(N)=O)cc1 | N#Cc1ccc(CC[CH]C(N)=O)cc1 + [Br] | 64.7 |
| amino | N#Cc1ccc(CCC(N)Br)cc1 | N#Cc1ccc(CC[CH]N)cc1 + [Br] | 68.8 |
| dimethylamino | CN(C)C(Br)CCc1ccc(C#N)cc1 | CN(C)[CH]CCc1ccc(C#N)cc1 + [Br] | 70.4 |
| dimethylphosphino | CP(C)C(Br)CCc1ccc(C#N)cc1 | CP(C)[CH]CCc1ccc(C#N)cc1 + [Br] | 67.0 |

| substituent | molecule | product | bond dissociation enthalpy (kcal/mol) |
| --- | --- | --- | --- |
| acetyl | CSCC(=O)Nc1cccc(C(C)=O)c1 | [CH2]SC + CC(=O)c1cccc(N[C]=O)c1 | 81.9 |
| carbamoyl | CSCC(=O)Nc1cccc(C(N)=O)c1 | [CH2]SC + NC(=O)c1cccc(N[C]=O)c1 | 82.1 |
| nitro | CSCC(=O)Nc1cccc([N+](=O)[O-])c1 | [CH2]SC + O=[C]Nc1cccc([N+](=O)[O-])c1 | 82.5 |
| tert-butyl | CSCC(=O)Nc1cccc(C(C)(C)C)c1 | [CH2]SC + CC(C)(C)c1cccc(N[C]=O)c1 | 81.3 |
| trifluoromethyl | CSCC(=O)Nc1cccc(C(F)(F)F)c1 | [CH2]SC + O=[C]Nc1cccc(C(F)(F)F)c1 | 82.2 |